# Calculated bond lengths and angles of COc1ccc(C(=N)Cc2ccc(N)cc2)cc1 (gas phase, atoms numbered as in the SMILES, hydrogens last)

bond: length (Å)
C1-O2: 1.414
O2-C3: 1.357
C3:C4: 1.389
C4:C5: 1.396
C5:C6: 1.390
C6-C7: 1.484
C7=N8: 1.276
C7-C9: 1.523
C9-C10: 1.500
C10:C11: 1.393
C11:C12: 1.389
C12:C13: 1.395
C13-N14: 1.397
C13:C15: 1.396
C15:C16: 1.388
C6:C17: 1.404
C17:C18: 1.378
C18:C3: 1.399
C16:C10: 1.395

angle: value (degrees)
C1-O2-C3: 117.0
O2-C3-C4: 124.5
O2-C3-C18: 115.7
C4-C3-C18: 119.8
C3-C4-C5: 119.4
C4-C5-C6: 121.6
C5-C6-C7: 122.3
C5-C6-C17: 118.1
C7-C6-C17: 119.6
C6-C7-N8: 118.7
C6-C7-C9: 117.1
N8-C7-C9: 124.3
C7-C9-C10: 114.3
C9-C10-C11: 121.1